Conformers of C=CCc1ccc(-c2ccccc2)cc1, calculated (gas phase, atoms numbered as in the SMILES, hydrogens last, ±0.004 eV)

| conformer | shape | relative energy (eV) |
| --- | --- | --- |
| 1 | C1-C2-C3-C4 0°; C2-C3-C4-C5 -95°; C6-C7-C8-C9 -39° | 0.000 |
| 2 | C1-C2-C3-C4 -120°; C2-C3-C4-C5 -124°; C6-C7-C8-C9 141° | 0.003 |
| 3 | C1-C2-C3-C4 -121°; C2-C3-C4-C5 44°; C6-C7-C8-C9 -143° | 0.006 |
| 4 | C1-C2-C3-C4 122°; C2-C3-C4-C5 -95°; C6-C7-C8-C9 141° | 0.017 |